## Geometry and vibrations, computed (gas phase, Å, at the energy minimum)

### CC(=O)OC(=O)C[S@](C)=O, C5H8O4S

Harmonic vibrations (cm^-1): 46, 70, 105, 117, 129, 168, 197, 235, 282, 315, 370, 384, 452, 511, 571, 632, 658, 692, 768, 809, 889, 955, 963, 1005, 1030, 1062, 1094, 1147, 1204, 1241, 1270, 1342, 1405, 1444, 1450, 1478, 1479, 1488, 1818, 1841, 3047, 3068, 3099, 3150, 3154, 3162, 3174, 3186
Zero-point energy: 83.1 kcal/mol
Entropy at 298.15 K (vibrations below 60 cm^-1 counted as 60): 439.3 J/(mol K)
Rotational constants (GHz): 1.573, 1.031, 0.803

18
C5H8O4S
C -1.549 -0.982 0.081
H 1.202 1.460 -1.123
H -2.480 -1.186 -1.815
S 1.825 -0.166 0.514
H 0.105 -0.312 2.114
C -0.604 1.154 0.691
H -2.169 -2.719 -0.950
H 2.343 2.130 0.088
C -1.785 -1.733 -1.183
O -0.808 2.332 0.658
C 2.094 1.269 -0.530
H 0.905 1.289 2.169
O 1.244 -1.217 -0.354
C 0.473 0.525 1.528
H -0.830 -1.811 -1.701
H 2.928 1.017 -1.180
O -1.635 -1.393 1.199
O -1.260 0.345 -0.204

### CC(=O)OC(=O)Cc1ccc(C#N)cc1, C11H9NO3

Harmonic vibrations (cm^-1): 22, 39, 56, 69, 82, 110, 132, 147, 196, 268, 310, 356, 393, 408, 428, 478, 535, 547, 555, 578, 644, 654, 663, 716, 772, 794, 845, 859, 875, 930, 977, 983, 994, 1030, 1042, 1070, 1126, 1136, 1202, 1216, 1226, 1232, 1260, 1314, 1332, 1355, 1410, 1445, 1468, 1476, 1485, 1549, 1613, 1661, 1819, 1849, 2282, 3064, 3086, 3141, 3142, 3179, 3186, 3195, 3211, 3212
Zero-point energy: 112.1 kcal/mol
Entropy at 298.15 K (vibrations below 60 cm^-1 counted as 60): 500.6 J/(mol K)
Rotational constants (GHz): 1.138, 0.368, 0.326

24
C11H9NO3
N 0.132 0.956 -5.004
C 0.151 -1.278 -0.722
H -3.486 0.197 1.013
C 0.560 0.230 -2.552
C -2.599 0.790 1.198
C -1.539 -0.069 1.806
C 1.425 0.975 -1.747
H 0.760 -1.875 1.751
C 0.744 0.101 2.511
H -2.219 1.198 0.261
C -0.076 -0.899 -2.038
H -2.823 1.625 1.856
C 1.643 0.587 -0.435
H -0.741 -1.472 -2.668
H 2.313 -1.035 1.731
C 0.325 0.629 -3.910
H -0.350 -2.147 -0.319
O 1.352 0.503 3.451
H 2.311 1.167 0.189
C 1.250 -0.931 1.526
H 1.917 1.848 -2.152
O -1.579 -1.257 1.953
O -0.480 0.698 2.211
C 1.009 -0.540 0.091

### CC(=O)OC(=O)Cc1ccc([N+](=O)[O-])cc1, C10H9NO5

Harmonic vibrations (cm^-1): 21, 33, 50, 58, 68, 83, 106, 143, 178, 237, 298, 313, 357, 381, 418, 436, 494, 522, 531, 577, 626, 640, 653, 684, 723, 758, 801, 837, 856, 872, 888, 931, 981, 989, 1000, 1030, 1037, 1070, 1120, 1131, 1137, 1200, 1223, 1230, 1260, 1323, 1340, 1350, 1386, 1410, 1448, 1470, 1476, 1485, 1536, 1587, 1651, 1656, 1819, 1849, 3064, 3086, 3141, 3144, 3181, 3186, 3199, 3234, 3235
Zero-point energy: 114.7 kcal/mol
Entropy at 298.15 K (vibrations below 60 cm^-1 counted as 60): 518.7 J/(mol K)
Rotational constants (GHz): 1.039, 0.299, 0.270

25
C10H9NO5
C 0.901 0.924 1.885
H 1.794 1.505 2.105
C 1.006 0.263 0.535
C -1.942 0.245 1.590
H -3.772 0.739 0.634
H 0.747 -2.767 -0.997
O -0.176 3.005 2.410
H -2.603 -0.081 -0.391
C 0.810 -1.109 0.388
C 1.177 -0.909 -1.959
O -1.544 -0.477 2.460
N 1.261 -1.533 -3.286
C -3.029 -0.054 0.611
C 1.381 0.458 -1.848
O 1.053 -2.735 -3.361
H -3.481 -1.009 0.851
H 1.445 2.103 -0.485
C -0.250 1.902 1.971
O 1.531 -0.811 -4.234
H 0.769 0.180 2.667
C 1.293 1.037 -0.592
O -1.450 1.505 1.381
H 0.582 -1.712 1.256
C 0.895 -1.707 -0.863
H 1.602 1.040 -2.729